Computed bonds broken and formed (isolated molecules, 298.15 K, bond dissociation enthalpies in kJ/mol, from a machine-learned potential, ±2 kJ/mol)

CSc1ccc(-c2ccccc2)o1 + bromine, BrBr → CSc1ccc(Br)o1 + bromobenzene, Brc1ccccc1: ΔH 30.2 kJ/mol
  broken: C-C in CSc1ccc(-c2ccccc2)o1 532.3, Br-Br in bromine, BrBr 192.5
  formed: C-Br in CSc1ccc(Br)o1 351.3, C-Br in bromobenzene, Brc1ccccc1 343.3

CC(=O)C(=O)CO + methane, C → CCC(=O)C(=O)CO + hydrogen, [H][H]: ΔH 51.8 kJ/mol
  broken: C-H in CC(=O)C(=O)CO 397.6, C-H in methane, C 438.0
  formed: C-C in CCC(=O)C(=O)CO 348.4, H-H in hydrogen, [H][H] 435.4